## Tautomeric equilibria (calculated, isolated molecules, 298.15 K, ±1.4 kJ/mol)

tautomer A: tautomer B | ΔH (A to B) (kJ/mol) | ΔG (A to B) (kJ/mol)
O=c1[nH]c(Br)co1: Oc1nc(Br)co1 | 34 | 35